Bond dissociation enthalpies (calculated, gas phase, 298.15 K, some bonds left out, from a machine-learned potential, ±0.5 kcal/mol)

Sc1ccc(Cl)cn1

bond	radicals formed	bond dissociation enthalpy (kcal/mol)
C-S	sulfanyl radical, [SH] + Clc1cc[c]nc1	85.4
S-H	[S]c1ccc(Cl)cn1 + hydrogen atom, [H]	85.7
C-Cl	Sc1cc[c]cn1 + chlorine atom, [Cl]	96.9
C-H	Sc1ccc(Cl)[c]n1 + hydrogen atom, [H]	109.2
C-H	Sc1[c]cc(Cl)cn1 + hydrogen atom, [H]	113.5
C-H	Sc1c[c]c(Cl)cn1 + hydrogen atom, [H]	114.1

BrN1C=CNC=C1

bond	radicals formed	bond dissociation enthalpy (kcal/mol)
Br-N	bromine atom, [Br] + C1=CNC=C[N]1	22.7
C-H	BrN1[C]=CNC=C1 + hydrogen atom, [H]	110.4

CC(C)c1nccc(S(C)(=O)=O)n1

bond	radicals formed	bond dissociation enthalpy (kcal/mol)
C-S	CC(C)c1nccc([S](=O)=O)n1 + methyl radical, [CH3]	73.2
C-S	CC(C)c1n[c]ccn1 + C[S](=O)=O	74.1
C-C	methyl radical, [CH3] + C[CH]c1nccc(S(C)(=O)=O)n1	77.8
C-H	C[C](C)c1nccc(S(C)(=O)=O)n1 + hydrogen atom, [H]	85.7
C-C	isopropyl radical, C[CH]C + CS(=O)(=O)c1ccn[c]n1	102.1
C-H	[CH2]C(C)c1nccc(S(C)(=O)=O)n1 + hydrogen atom, [H]	102.6
C-H	[CH2]S(=O)(=O)c1ccnc(C(C)C)n1 + hydrogen atom, [H]	104.8
C-H	CC(C)c1n[c]cc(S(C)(=O)=O)n1 + hydrogen atom, [H]	106.7
C-H	CC(C)c1nc[c]c(S(C)(=O)=O)n1 + hydrogen atom, [H]	117.2

COC(=O)CNC(=O)CN(C)C

bond	radicals formed	bond dissociation enthalpy (kcal/mol)
C-N	C[N]CC(=O)NCC(=O)OC + methyl radical, [CH3]	78.8
C-N	[CH2]C(=O)NCC(=O)OC + C[N]C	79.1
C-C	COC(=O)CN[C]=O + [CH2]N(C)C	82.2
C-H	COC(=O)[CH]NC(=O)CN(C)C + hydrogen atom, [H]	84.1
C-C	CO[C]=O + [CH2]NC(=O)CN(C)C	86.9
C-O	methyl radical, [CH3] + CN(C)CC(=O)NCC([O])=O	88.7
C-H	COC(=O)CNC(=O)[CH]N(C)C + hydrogen atom, [H]	89.5
C-H	[CH2]N(C)CC(=O)NCC(=O)OC + hydrogen atom, [H]	94.5
C-N	[CH2]C(=O)OC + CN(C)CC([NH])=O	96.1
C-N	COC(=O)C[NH] + CN(C)C[C]=O	98.4
C-H	[CH2]OC(=O)CNC(=O)CN(C)C + hydrogen atom, [H]	100.3
C-O	methoxy radical, C[O] + CN(C)CC(=O)NC[C]=O	100.8
N-H	COC(=O)C[N]C(=O)CN(C)C + hydrogen atom, [H]	113.2